A distorted molecule, computed positions (Å) and forces (eV/Å, ±0.009). Atoms in the order of the SMILES, hydrogens last

**O=C=NCCCl**

Energy above the relaxed shape: 3.571 eV

10
positions, forces
O 0.475 -1.530 2.466 16.021 -21.389 21.239
C 0.020 -0.905 1.862 -17.412 22.605 -23.104
N -0.694 -0.091 1.191 1.410 -1.209 1.273
C -0.848 -0.002 -0.266 4.028 4.714 2.696
C 0.417 0.622 -0.944 0.225 -4.700 -0.880
Cl 1.831 -0.673 -0.746 -0.975 0.776 -0.179
H -1.011 -0.876 -0.669 -1.694 -4.217 -2.334
H -1.494 0.818 -0.334 -1.989 0.430 -0.782
H 0.824 1.362 -0.408 1.065 3.008 1.876
H 0.465 0.795 -2.018 -0.677 -0.017 0.196